A relaxed molecule: calculated positions (Å); atoms in no particular order

atom x y z
H1 1.217 1.115 1.462
C2 0.205 -1.318 -0.351
H3 1.023 -2.473 1.435
H4 -0.681 0.831 -1.645
H5 -0.803 0.159 0.830
F6 -1.556 2.510 0.103
C7 -0.328 2.494 -0.430
F8 -0.317 3.376 -1.431
O9 1.254 0.253 1.043
H10 1.033 1.185 -1.377
N11 -0.770 -3.178 0.842
H12 -0.641 -1.495 -1.014
C13 0.237 -2.375 0.707
F14 0.508 2.964 0.517
C15 0.107 0.087 0.227
N16 -1.660 -3.887 0.935
H17 1.114 -1.368 -0.956
C18 0.058 1.119 -0.897

SMILES: [N-]=[N+]=CC[C@@H](O)CC(F)(F)F